Conformers of N#C/C=C/c1nc([N+](=O)[O-])cs1 (computed, gas phase, atoms numbered as in the SMILES, hydrogens last, machine-learned potential, ±0.1 kcal/mol)

conformer	shape	ΔE (kcal/mol)
1	C3-C4-C5-N6 0°; N6-C7-N8-O9 1°	0.00
2	C3-C4-C5-N6 180°; N6-C7-N8-O9 0°	0.80